Conformers, calculated (gas phase, atoms numbered as in the SMILES, hydrogens last, machine-learned potential, ±0.1 kcal/mol)

C=CC1CCN(S(C)(=O)=O)CC1

{"conformer": "1", "shape": "C1-C2-C3-C4 119°; C5-N6-S7-C8 -70°; C2 on C3 equatorial; S7 on N6 equatorial", "energy_above_the_lowest_kcal_per_mol": 0.00}
{"conformer": "2", "shape": "C1-C2-C3-C4 121°; C5-N6-S7-C8 143°; C2 on C3 equatorial; S7 on N6 equatorial", "energy_above_the_lowest_kcal_per_mol": 1.52}
{"conformer": "3", "shape": "C1-C2-C3-C4 -124°; C5-N6-S7-C8 83°; C2 on C3 equatorial; S7 on N6 equatorial", "energy_above_the_lowest_kcal_per_mol": 1.85}
{"conformer": "4", "shape": "C1-C2-C3-C4 118°; C5-N6-S7-C8 72°", "energy_above_the_lowest_kcal_per_mol": 5.75}
{"conformer": "5", "shape": "C1-C2-C3-C4 -114°; C5-N6-S7-C8 -73°", "energy_above_the_lowest_kcal_per_mol": 6.50}

C=CC1CCN(c2ccccc2)CC1

{"conformer": "1", "shape": "C1-C2-C3-C4 121°; C5-N6-C7-C8 58°", "energy_above_the_lowest_kcal_per_mol": 0.00}
{"conformer": "2", "shape": "C1-C2-C3-C4 -1°; C5-N6-C7-C8 -9°", "energy_above_the_lowest_kcal_per_mol": 0.36}
{"conformer": "3", "shape": "C1-C2-C3-C4 122°; C5-N6-C7-C8 -179°", "energy_above_the_lowest_kcal_per_mol": 5.20}
{"conformer": "4", "shape": "C1-C2-C3-C4 -115°; C5-N6-C7-C8 -162°", "energy_above_the_lowest_kcal_per_mol": 5.31}

C=CC1CCNCC1

{"conformer": "1", "shape": "C1-C2-C3-C4 119°; C2 on C3 equatorial", "energy_above_the_lowest_kcal_per_mol": 0.00}
{"conformer": "2", "shape": "C1-C2-C3-C4 -119°; C2 on C3 equatorial", "energy_above_the_lowest_kcal_per_mol": 0.72}
{"conformer": "3", "shape": "C1-C2-C3-C4 2°; C2 on C3 equatorial", "energy_above_the_lowest_kcal_per_mol": 0.98}
{"conformer": "4", "shape": "C1-C2-C3-C4 -8°; C2 on C3 axial", "energy_above_the_lowest_kcal_per_mol": 2.74}
{"conformer": "5", "shape": "C1-C2-C3-C4 -120°", "energy_above_the_lowest_kcal_per_mol": 6.52}

C=CN1CCC(S)CC1

{"conformer": "1", "shape": "C1-C2-N3-C4 -7°; C5-C6-S7-H18 61°", "energy_above_the_lowest_kcal_per_mol": 0.00}
{"conformer": "2", "shape": "C1-C2-N3-C4 -7°; C5-C6-S7-H18 -60°", "energy_above_the_lowest_kcal_per_mol": 0.35}
{"conformer": "3", "shape": "C1-C2-N3-C4 -7°; C5-C6-S7-H18 179°", "energy_above_the_lowest_kcal_per_mol": 0.36}
{"conformer": "4", "shape": "C1-C2-N3-C4 -148°; C5-C6-S7-H18 63°", "energy_above_the_lowest_kcal_per_mol": 0.94}
{"conformer": "5", "shape": "C1-C2-N3-C4 7°; C5-C6-S7-H18 61°", "energy_above_the_lowest_kcal_per_mol": 1.19}

C=CN1CCC([N+](=O)[O-])CC1

{"conformer": "1", "shape": "C1-C2-N3-C4 -7°; C5-C6-N7-O8 60°", "energy_above_the_lowest_kcal_per_mol": 0.00}
{"conformer": "2", "shape": "C1-C2-N3-C4 -148°; C5-C6-N7-O8 -117°", "energy_above_the_lowest_kcal_per_mol": 0.92}
{"conformer": "3", "shape": "C1-C2-N3-C4 149°; C5-C6-N7-O8 175°", "energy_above_the_lowest_kcal_per_mol": 1.17}
{"conformer": "4", "shape": "C1-C2-N3-C4 -11°; C5-C6-N7-O8 82°", "energy_above_the_lowest_kcal_per_mol": 4.72}

CC(=O)C1CCN(C#N)CC1

{"conformer": "1", "shape": "C1-C2-C4-C5 178°", "energy_above_the_lowest_kcal_per_mol": 0.00}
{"conformer": "2", "shape": "C1-C2-C4-C5 -58°", "energy_above_the_lowest_kcal_per_mol": 0.35}
{"conformer": "3", "shape": "C1-C2-C4-C5 42°", "energy_above_the_lowest_kcal_per_mol": 0.77}
{"conformer": "4", "shape": "C1-C2-C4-C5 75°", "energy_above_the_lowest_kcal_per_mol": 0.82}
{"conformer": "5", "shape": "C1-C2-C4-C5 -67°", "energy_above_the_lowest_kcal_per_mol": 5.57}